Geometry and vibrations (computed, isolated molecules, Å, at the energy minimum):

**CN(CF)c1onc(C(N)=O)c1C(F)(F)F, C7H7F4N3O2**

23
C7H7F4N3O2
H 1.687 2.095 2.459
C -0.237 2.931 0.846
C -0.118 0.621 0.159
C 1.011 1.301 2.154
F 2.107 -1.676 -1.344
H 1.521 0.346 2.109
F 1.819 -2.111 0.746
H -1.175 2.932 1.399
O -0.173 -3.371 -1.359
H -2.166 -3.444 -2.897
C -0.777 -1.118 -0.995
N -1.783 -0.285 -1.018
C 1.708 -1.161 -0.185
C 0.335 -0.596 -0.280
H 0.436 3.666 1.280
N 0.434 1.633 0.898
N -1.935 -2.538 -2.533
O -1.374 0.819 -0.277
C -0.921 -2.460 -1.642
H -0.430 3.195 -0.188
F 0.031 1.205 3.138
H -2.593 -1.784 -2.610
F 2.592 -0.200 0.139

Frequencies (harmonic, cm-1): 28, 51, 66, 76, 97, 131, 140, 156, 190, 197, 232, 303, 305, 326, 342, 354, 419, 444, 512, 536, 541, 557, 598, 622, 636, 666, 742, 752, 763, 805, 956, 979, 1000, 1045, 1067, 1088, 1113, 1158, 1169, 1207, 1219, 1241, 1303, 1325, 1356, 1425, 1436, 1466, 1496, 1516, 1519, 1526, 1552, 1627, 1674, 1783, 3054, 3105, 3132, 3161, 3196, 3594, 3733
Zero-point energy: 98.4 kcal/mol
Entropy at 298.15 K (vibrations below 60 cm^-1 counted as 60): 518.9 J/(mol K)
Rotational constants (GHz): 0.782, 0.419, 0.319

**C[S@@](=O)/C=C/C=C/C(C)(C)C, C9H16OS**

27
C9H16OS
C 0.664 2.424 -1.237
H -1.826 1.890 -2.253
C 1.774 -4.509 1.548
H 0.695 3.482 -1.501
C -0.050 -1.666 0.122
C 0.166 -0.298 -0.312
H 0.206 2.758 1.445
H -1.559 2.776 1.383
H -0.962 -1.899 0.664
C 0.809 -2.667 -0.100
C -0.720 0.677 -0.068
H 1.550 2.202 -0.641
H 0.715 1.845 -2.159
H 1.083 -0.087 -0.850
H 1.695 -3.745 2.319
S 0.389 -4.307 0.416
C -0.614 2.123 -0.464
C -0.653 2.974 0.810
H -0.637 4.035 0.556
C -1.828 2.471 -1.332
H 2.707 -4.415 0.995
H -2.758 2.263 -0.800
H -1.626 0.415 0.475
H 1.692 -5.503 1.979
O -0.832 -4.212 1.248
H 1.735 -2.559 -0.652
H -1.816 3.531 -1.592

Frequencies (harmonic, cm-1): 36, 56, 73, 96, 168, 179, 225, 226, 239, 267, 284, 306, 313, 331, 351, 363, 399, 462, 476, 493, 576, 692, 752, 784, 791, 878, 947, 947, 951, 962, 962, 971, 975, 1025, 1050, 1050, 1116, 1158, 1178, 1243, 1244, 1303, 1314, 1326, 1328, 1344, 1398, 1402, 1428, 1454, 1472, 1486, 1491, 1494, 1510, 1510, 1526, 1639, 1698, 3026, 3027, 3032, 3043, 3102, 3105, 3107, 3109, 3111, 3113, 3119, 3150, 3153, 3160, 3168, 3170
Zero-point energy: 145.0 kcal/mol
Entropy at 298.15 K (vibrations below 60 cm^-1 counted as 60): 483.9 J/(mol K)
Rotational constants (GHz): 2.541, 0.298, 0.291

**C[S@@](=O)/C=C/C=C\C(C)(C)C, C9H16OS**

27
C9H16OS
C -1.150 0.845 0.513
H 2.501 3.478 2.671
C 0.750 2.377 0.777
C -0.022 -2.110 0.036
C -1.744 -0.282 0.081
H -2.788 -0.399 0.353
H -3.097 -2.008 -1.520
H -1.753 1.537 1.090
H 0.346 -2.963 -0.535
H 0.815 -1.438 0.214
H -0.375 -2.473 1.002
C -1.160 -1.424 -0.729
C -0.663 -0.942 -2.096
H -1.893 -3.301 -1.527
C -2.271 -2.450 -0.960
H 2.898 1.739 2.456
C 0.229 1.242 0.295
O 3.013 1.621 -0.316
H -1.466 -0.448 -2.643
H 0.167 -0.244 -2.013
S 2.426 2.789 0.380
C 3.041 2.747 2.071
H -0.325 -1.796 -2.685
H 0.191 3.113 1.343
H 0.895 0.611 -0.278
H -2.663 -2.821 -0.012
H 4.097 3.000 2.031

Frequencies (harmonic, cm-1): 36, 54, 66, 106, 181, 189, 218, 226, 239, 258, 283, 296, 298, 324, 375, 383, 396, 419, 499, 544, 650, 691, 745, 754, 789, 829, 916, 950, 950, 952, 964, 974, 980, 1020, 1056, 1057, 1104, 1124, 1185, 1248, 1252, 1261, 1309, 1322, 1330, 1402, 1404, 1425, 1445, 1453, 1471, 1487, 1492, 1492, 1510, 1512, 1524, 1621, 1684, 3026, 3032, 3035, 3043, 3102, 3104, 3105, 3111, 3128, 3131, 3132, 3150, 3155, 3160, 3169, 3196
Zero-point energy: 145.1 kcal/mol
Entropy at 298.15 K (vibrations below 60 cm^-1 counted as 60): 481.6 J/(mol K)
Rotational constants (GHz): 2.122, 0.392, 0.373

**C=Cc1cccc(/C=C/COC(C)=O)c1, C13H14O2**

29
C13H14O2
C 1.238 3.128 3.014
C 2.189 3.605 3.822
C -0.912 -0.560 -1.458
H -0.672 2.052 1.529
H -2.180 -0.906 -3.146
C 0.312 1.747 1.194
H 3.233 3.357 3.697
C 0.415 0.878 0.106
H -0.040 -1.094 -1.811
H -1.728 0.889 -0.202
H -2.232 -4.734 -0.813
H 1.806 -0.159 -1.172
C -1.964 -3.279 -2.341
C 1.690 0.497 -0.321
O -2.598 -2.296 -1.680
H 3.799 0.676 -0.004
O -1.132 -3.083 -3.191
H 1.935 4.262 4.641
C 2.697 1.830 1.423
H 0.209 3.410 3.205
C 2.817 0.972 0.337
H -3.022 -0.326 -1.687
H -3.505 -4.713 -2.023
C 1.434 2.229 1.870
C -0.816 0.402 -0.534
H -1.911 -5.398 -2.434
C -2.430 -4.626 -1.877
H 3.588 2.193 1.914
C -2.217 -0.954 -2.059

Frequencies (harmonic, cm-1): 12, 27, 38, 46, 66, 77, 114, 142, 202, 230, 236, 276, 308, 371, 410, 433, 466, 486, 540, 576, 612, 634, 657, 688, 721, 761, 809, 845, 856, 913, 920, 926, 929, 983, 993, 1001, 1011, 1017, 1019, 1046, 1062, 1074, 1122, 1141, 1194, 1195, 1260, 1276, 1295, 1314, 1319, 1337, 1352, 1358, 1399, 1418, 1440, 1475, 1481, 1488, 1492, 1533, 1632, 1644, 1683, 1708, 1796, 3067, 3074, 3137, 3139, 3143, 3152, 3160, 3163, 3182, 3183, 3188, 3198, 3207, 3247
Zero-point energy: 148.8 kcal/mol
Entropy at 298.15 K (vibrations below 60 cm^-1 counted as 60): 524.1 J/(mol K)
Rotational constants (GHz): 1.753, 0.197, 0.189

**C=Cc1cccc(/C=C\COC(C)=O)c1, C13H14O2**

29
C13H14O2
C 1.117 1.691 -2.860
C 0.459 0.006 2.181
C 0.371 0.229 -1.103
C 2.726 0.609 -1.435
H 3.241 1.928 -3.043
H -0.423 -0.280 -0.575
C 0.067 1.080 -2.171
C -1.316 1.341 -2.591
C 1.689 0.001 -0.717
H -3.395 1.168 -2.367
C 2.438 1.455 -2.496
C -2.488 -1.981 3.163
O -1.805 -0.940 1.107
H 0.920 0.666 2.915
H -2.007 -2.937 3.360
H -3.438 -2.148 2.669
H -1.418 1.943 -3.487
H -0.032 0.600 1.418
H 0.894 2.349 -3.690
H -2.632 -1.478 4.116
C -1.599 -1.167 2.273
C 1.485 -0.928 1.626
C -2.422 0.918 -1.971
C 2.027 -0.900 0.403
H 3.754 0.419 -1.154
O -0.525 -0.723 2.946
H -2.393 0.322 -1.068
H 1.867 -1.650 2.338
H 2.840 -1.592 0.211

Frequencies (harmonic, cm-1): 34, 41, 58, 71, 76, 92, 101, 161, 212, 220, 265, 318, 344, 397, 433, 453, 464, 487, 553, 562, 608, 633, 657, 710, 728, 732, 763, 824, 864, 920, 927, 945, 958, 986, 992, 998, 1011, 1014, 1020, 1066, 1072, 1074, 1103, 1112, 1178, 1188, 1245, 1262, 1279, 1308, 1311, 1339, 1358, 1383, 1413, 1445, 1464, 1476, 1481, 1488, 1498, 1520, 1621, 1653, 1680, 1702, 1792, 3066, 3080, 3141, 3143, 3147, 3156, 3158, 3169, 3172, 3179, 3183, 3199, 3207, 3244
Zero-point energy: 149.2 kcal/mol
Entropy at 298.15 K (vibrations below 60 cm^-1 counted as 60): 514.6 J/(mol K)
Rotational constants (GHz): 0.933, 0.388, 0.287

**Cc1ccc(C(=O)[C@@H]2[C@@H](C=O)CO[C@@H]2Cl)nc1, C12H12ClNO3**

29
C12H12ClNO3
C -0.404 -0.491 0.840
H 3.854 0.765 -1.698
C -0.649 -1.101 2.067
H -1.982 -1.150 3.748
H -4.146 1.723 2.653
H -2.870 1.606 0.597
H 0.030 -1.860 2.424
H 3.380 0.665 -3.409
C -1.762 -0.702 2.788
H 2.841 -1.337 -1.441
H 0.395 1.962 -1.132
O 1.504 -1.805 0.401
H 2.711 -1.716 -3.933
O 0.728 -1.665 -3.642
H 0.124 -0.276 -1.876
H -3.654 0.791 4.070
C 1.024 -0.160 -1.268
C 2.236 -0.661 -2.050
O 2.077 1.680 -2.218
C 1.856 -1.408 -3.305
H -4.654 0.046 2.828
C -3.830 0.740 2.997
C 1.282 1.345 -1.145
C -2.598 0.286 2.271
C 0.788 -0.899 0.034
N -1.188 0.460 0.325
C 3.019 0.620 -2.384
C -2.253 0.829 1.034
Cl 2.144 1.712 0.424

Frequencies (harmonic, cm-1): 27, 34, 38, 50, 78, 92, 108, 121, 153, 204, 242, 255, 279, 345, 365, 384, 405, 424, 469, 502, 576, 619, 646, 665, 675, 706, 763, 791, 808, 846, 867, 890, 940, 945, 980, 1000, 1005, 1011, 1023, 1048, 1054, 1068, 1114, 1141, 1142, 1154, 1227, 1236, 1250, 1256, 1266, 1291, 1300, 1319, 1327, 1349, 1383, 1400, 1419, 1422, 1424, 1496, 1501, 1520, 1523, 1617, 1642, 1754, 1782, 2927, 3044, 3060, 3068, 3074, 3112, 3123, 3133, 3163, 3180, 3202, 3220
Zero-point energy: 140.2 kcal/mol
Entropy at 298.15 K (vibrations below 60 cm^-1 counted as 60): 538.6 J/(mol K)
Rotational constants (GHz): 0.780, 0.263, 0.239